Geometry (computed, isolated molecules, Å, at the energy minimum)

**NC[C@H]1CCC[C@H]2C[C@@H](C(=O)c3ccccc3)C[C@H]2C1, C18H25NO**

45
NC[C@H]1CCC[C@H]2C[C@@H](C(=O)c3ccccc3)C[C@H]2C1 C18H25NO
C -3.95 -0.46 -0.25
C -2.09 1.27 -0.50
C 2.79 0.41 -0.48
H 0.78 -1.23 -1.02
H -0.76 -0.97 1.56
C -1.67 -1.65 -0.23
C -3.10 -1.60 0.30
H -1.99 2.36 -0.60
C 5.20 -0.18 -0.58
H -4.19 2.97 0.04
C 0.43 1.33 -0.24
H 1.21 -1.83 0.58
H 3.02 -1.02 1.88
H -3.79 2.37 -2.26
C -0.69 -0.73 0.49
H -5.39 2.60 -2.10
C -3.46 0.95 0.09
H -3.60 -2.53 0.05
H 0.41 1.29 -1.34
H -5.46 1.75 0.06
H -1.02 1.23 1.33
C -0.90 0.81 0.33
H 5.23 0.35 -1.51
H -1.66 -1.44 -1.31
H -3.08 -1.55 1.39
C -4.49 1.99 -0.37
C 6.29 -1.47 1.14
C 3.99 -0.26 0.12
H -2.01 0.87 -1.51
H 7.17 -1.94 1.54
H 7.28 -0.72 -0.61
C 6.34 -0.79 -0.07
H 5.04 -2.09 2.78
H 0.64 2.36 0.04
C 3.94 -0.95 1.33
H -3.39 1.04 1.18
C 5.09 -1.55 1.84
H 1.65 0.50 1.32
H -1.29 -2.67 -0.13
C 0.76 -1.00 0.05
H -4.97 -0.57 0.13
H -4.02 -0.54 -1.33
O 2.88 0.96 -1.56
C 1.48 0.34 0.25
N -4.63 2.00 -1.82

Rotational constants (GHz): 0.976, 0.132, 0.123

**NC[C@H]1CCC[C@H]2C[C@H](N)[C@H]2CC1, C11H22N2**

35
NC[C@H]1CCC[C@H]2C[C@H](N)[C@H]2CC1 C11H22N2
H -4.06 -0.97 1.54
H 0.38 1.04 1.65
C 1.23 0.42 -1.60
H 0.06 -2.17 -1.75
C 1.34 -0.82 -0.69
N 3.79 -0.88 -0.79
H 0.44 0.27 -2.33
H 3.92 -0.74 0.21
N -3.59 -0.24 2.06
H 4.60 -1.39 -1.11
C 0.10 -1.71 -0.75
H 2.17 0.51 -2.15
C -1.26 -0.27 0.86
H -2.13 2.56 1.79
H -1.44 -0.29 -1.28
C -1.78 1.53 1.91
H -3.16 -0.67 2.87
H -0.34 3.01 0.17
H -0.98 -0.95 1.66
C -0.55 1.10 1.08
C -2.59 0.42 1.24
C -1.22 -1.00 -0.47
H 0.22 -2.53 -0.04
H -3.08 0.79 0.34
H -2.03 -1.73 -0.49
H -1.64 1.32 2.97
H 1.13 2.55 -1.61
H 2.53 -2.59 -0.48
C 1.01 1.75 -0.88
C -0.32 1.96 -0.16
C 2.57 -1.64 -1.03
H 1.83 1.88 -0.15
H 2.54 -1.89 -2.10
H 1.46 -0.48 0.35
H -1.15 1.85 -0.86

Rotational constants (GHz): 1.441, 0.462, 0.400

**NC[C@H]1CCC[C@H]2C[C@H](N)[C@@H]2CC1, C11H22N2**

35
NC[C@H]1CCC[C@H]2C[C@H](N)[C@@H]2CC1 C11H22N2
H -3.49 1.24 -0.10
H 3.30 0.74 0.21
C -1.78 2.29 0.26
C -0.00 -0.82 -1.52
H -3.53 2.09 1.28
H -1.29 2.54 2.44
H 1.28 -3.20 -1.48
H -1.05 -3.54 0.25
C 2.06 -0.98 0.01
H 2.74 -1.36 -0.76
H 1.97 0.98 -0.89
C -0.68 1.39 -0.37
H 1.80 2.31 1.16
H 1.76 0.87 2.15
H 0.02 -1.36 0.56
H -1.62 0.49 -2.06
C 2.24 0.54 0.07
H -0.48 0.39 1.54
N -0.58 -3.61 -0.64
H -1.85 -0.39 -0.55
H -0.45 -1.59 -2.15
C -1.12 0.16 -1.15
H 0.75 -0.32 -2.13
C -0.83 2.52 1.45
H 2.39 -1.42 0.95
H -0.04 2.02 -0.99
H -2.04 3.18 -0.32
H -0.22 3.41 1.32
C 1.47 1.27 1.17
H -0.51 -4.59 -0.86
C 0.75 -3.02 -0.54
N -2.93 1.51 0.69
H 1.36 -3.45 0.27
C 0.66 -1.51 -0.32
C -0.05 1.25 1.04

Rotational constants (GHz): 1.135, 0.559, 0.432

**NC[C@H]1CCC[C@@H]2CCCN[C@@H]21, C10H20N2**

32
NC[C@H]1CCC[C@@H]2CCCN[C@@H]21 C10H20N2
N 0.32 -0.19 -1.78
H -0.33 -0.66 -2.40
H -1.16 -1.04 2.04
H -1.06 1.22 2.08
C 1.00 0.12 0.54
H -1.27 2.68 1.14
H -1.37 -2.44 0.99
C -1.71 -1.42 1.16
H -3.50 -0.58 1.69
H 3.09 0.64 0.74
H 2.79 -1.02 0.24
C -0.94 1.64 1.08
H -3.37 -2.13 2.12
H 0.41 -1.74 -0.34
H 1.76 -0.11 -3.28
H -1.71 1.37 -0.90
H 0.65 2.08 -0.29
H 0.91 -0.34 1.53
C 2.64 0.39 -1.37
H 2.44 1.45 -1.52
C -1.38 -0.58 -0.07
C 1.69 -0.41 -2.23
C -1.81 0.89 0.08
C 0.53 1.57 0.67
H 1.97 -1.48 -2.17
H 3.67 0.21 -1.68
C 2.46 0.02 0.10
C 0.11 -0.68 -0.42
H -2.86 0.94 0.35
H -1.95 -1.02 -0.89
H 1.15 2.09 1.39
N -3.16 -1.48 1.38

Rotational constants (GHz): 1.659, 0.650, 0.583

**NC[C@H]1CCCC[C@@H](C(F)(F)F)[C@H]1Oc1nccc(S)n1, C13H18F3N3OS**

39
NC[C@H]1CCCC[C@@H](C(F)(F)F)[C@H]1Oc1nccc(S)n1 C13H18F3N3OS
C -2.65 -2.55 -0.40
C -3.56 -1.20 1.29
H 1.13 2.81 -1.93
H 0.04 1.25 -3.34
C 1.80 0.72 1.83
H -2.67 -3.39 -1.08
N -1.56 -1.77 -0.46
H -1.14 0.76 -2.14
H 1.91 3.71 0.10
C -1.54 -0.75 0.39
C 1.39 2.14 1.46
H 2.87 2.28 -0.13
H -0.55 -1.47 -2.53
H 0.58 -1.23 -0.76
H 2.79 0.73 2.29
C 0.90 2.22 -1.04
H 1.79 2.81 2.23
C 2.02 -1.68 1.22
N -0.05 -0.81 -3.12
H -4.23 0.28 2.89
C 1.85 2.62 0.08
H -4.56 -2.97 0.51
N -2.50 -0.41 1.26
O -0.50 0.08 0.42
H 2.78 -0.11 0.10
F 0.91 -2.10 1.85
H 1.87 0.50 -1.89
H 1.11 0.34 2.59
H -0.50 -0.84 -4.02
S -4.85 -0.80 2.41
C 0.90 0.75 -1.46
H -0.12 2.50 -0.74
C -3.69 -2.32 0.47
F 2.27 -2.57 0.25
H 0.31 2.23 1.51
C 0.70 -0.24 -0.32
C -0.15 0.53 -2.55
F 3.03 -1.77 2.10
C 1.87 -0.28 0.67

Rotational constants (GHz): 0.364, 0.198, 0.184

**NC[C@H]1CCCC[C@@H](C(F)(F)F)[C@@H]1Oc1nccc(S)n1, C13H18F3N3OS**

39
NC[C@H]1CCCC[C@@H](C(F)(F)F)[C@@H]1Oc1nccc(S)n1 C13H18F3N3OS
C 0.03 2.75 2.20
H 1.45 -3.60 -2.11
H -0.82 3.01 1.56
C -1.63 -1.25 1.14
H -2.40 -1.28 1.91
C 0.76 -2.82 -2.42
H 0.27 3.67 2.74
H -0.12 -2.49 0.57
C -0.32 -0.91 -1.92
H 1.76 3.24 1.04
F 2.98 0.77 -0.26
C -0.38 1.68 3.21
C 0.80 1.64 0.03
N -0.96 -0.83 -3.09
H -0.80 -0.43 3.33
H 0.85 -0.51 0.24
H -1.20 -3.20 1.56
H 0.11 2.30 -0.51
F 2.58 2.72 -1.10
N -0.69 -2.34 1.39
C -0.30 0.26 2.64
S -1.50 -1.76 -5.51
H 0.41 -3.62 -4.39
C 0.19 -2.85 -3.67
N 0.52 -1.86 -1.52
H 1.91 1.72 1.89
C 0.10 0.28 0.14
C 1.21 2.35 1.33
C -0.70 -1.80 -3.95
H -2.14 -1.32 0.17
C 2.03 1.52 -0.85
O -0.60 0.11 -1.11
H -1.40 1.88 3.56
H -2.17 -0.64 -5.24
H -1.71 0.88 1.11
H 0.73 -0.07 2.61
H 0.27 1.74 4.09
F 1.79 0.96 -2.04
C -0.94 0.11 1.26

Rotational constants (GHz): 0.443, 0.188, 0.155